# Tautomeric equilibria (computed, isolated molecules, 298.15 K, machine-learned potential, ±1.9 kJ/mol)

tautomer A            tautomer B         ΔH (A to B) (kJ/mol)  ΔG (A to B) (kJ/mol)  B at equilibrium (%)
CC(CCF)N=O            CC(CCF)=NO         -74.8                 -72.2                 >99
O=C1C=CC=C(C(=O)O)C1  O=C(O)c1cccc(O)c1  -76.6                 -73.4                 >99
O=NCCCc1ccccc1        ON=CCCc1ccccc1     -62.9                 -62.2                 >99